Computed reaction energies (isolated molecules, 298.15 K, ±2 kJ/mol)

| reaction | reaction enthalpy (kJ/mol) | Gibbs energy of reaction (kJ/mol) | log10 K |
| --- | --- | --- | --- |
| CC(=O)NCC=O + OO = CC(=O)NCC(=O)O + O | -367.5 | -362.5 | 63.5 |
| CCC=Cc1ncsn1 + O[N+](=O)[O-] = CCC=Cc1nsc([N+](=O)[O-])n1 + O | -89.7 | -84.5 | 14.8 |
| N#CCC=C=CS + [H][H] = N#CCC=CCS | -174.2 | -136.9 | 24.0 |
| FCC1CCO1 + C = CC1CCO1 + CF | 19.8 | 14.5 | -2.5 |